# Computed conformers (isolated molecules, atoms numbered as in the SMILES, hydrogens last, from a machine-learned potential, ±0.1 kcal/mol)

## O=C(Oc1ncncn1)N1CCCNC1

{"conformer": "1", "shape": "O1-C2-O3-C4 -70°; C2-O3-C4-N5 -25°; O1-C2-N10-C11 9°", "energy_above_the_lowest_kcal_per_mol": 0.00}
{"conformer": "2", "shape": "O1-C2-O3-C4 -28°; C2-O3-C4-N5 -50°; O1-C2-N10-C11 -12°", "energy_above_the_lowest_kcal_per_mol": 0.74}
{"conformer": "3", "shape": "O1-C2-O3-C4 -2°; C2-O3-C4-N5 94°; O1-C2-N10-C11 12°", "energy_above_the_lowest_kcal_per_mol": 0.87}
{"conformer": "4", "shape": "O1-C2-O3-C4 -77°; C2-O3-C4-N5 -18°; O1-C2-N10-C11 170°", "energy_above_the_lowest_kcal_per_mol": 1.43}
{"conformer": "5", "shape": "O1-C2-O3-C4 -84°; C2-O3-C4-N5 -13°; O1-C2-N10-C11 169°", "energy_above_the_lowest_kcal_per_mol": 1.46}

## CP(C)[C@@H](Br)Cc1ccc(C#N)cc1

{"conformer": "1", "shape": "C1-P2-C4-Br5 -42°; P2-C4-C6-C7 -55°; C4-C6-C7-C8 -84°", "energy_above_the_lowest_kcal_per_mol": 0.00}
{"conformer": "2", "shape": "C1-P2-C4-Br5 -54°; P2-C4-C6-C7 165°; C4-C6-C7-C8 104°", "energy_above_the_lowest_kcal_per_mol": 0.07}
{"conformer": "3", "shape": "C1-P2-C4-Br5 -50°; P2-C4-C6-C7 66°; C4-C6-C7-C8 77°", "energy_above_the_lowest_kcal_per_mol": 0.79}
{"conformer": "4", "shape": "C1-P2-C4-Br5 67°; P2-C4-C6-C7 174°; C4-C6-C7-C8 102°", "energy_above_the_lowest_kcal_per_mol": 1.14}
{"conformer": "5", "shape": "C1-P2-C4-Br5 56°; P2-C4-C6-C7 64°; C4-C6-C7-C8 -107°", "energy_above_the_lowest_kcal_per_mol": 1.56}

## O=C(C[C@@H]1C[C@@]1(CCNc1ccncc1)C(F)(F)F)c1ncn[nH]1

{"conformer": "1", "shape": "O1-C2-C3-C4 44°; C2-C3-C4-C5 167°; C5-C6-C7-C8 -149°; C6-C7-C8-N9 158°; C7-C8-N9-C10 69°", "energy_above_the_lowest_kcal_per_mol": 0.00}
{"conformer": "2", "shape": "O1-C2-C3-C4 -2°; C2-C3-C4-C5 148°; C5-C6-C7-C8 89°; C6-C7-C8-N9 -58°; C7-C8-N9-C10 -180°", "energy_above_the_lowest_kcal_per_mol": 1.64}
{"conformer": "3", "shape": "O1-C2-C3-C4 -3°; C2-C3-C4-C5 -92°; C5-C6-C7-C8 74°; C6-C7-C8-N9 -165°; C7-C8-N9-C10 66°", "energy_above_the_lowest_kcal_per_mol": 1.72}
{"conformer": "4", "shape": "O1-C2-C3-C4 56°; C2-C3-C4-C5 156°; C5-C6-C7-C8 -158°; C6-C7-C8-N9 -92°; C7-C8-N9-C10 174°", "energy_above_the_lowest_kcal_per_mol": 1.74}

## O=C(C[C@@H]1C[C@]1(CCNc1ccncc1)C(F)(F)F)c1ncn[nH]1

{"conformer": "1", "shape": "O1-C2-C3-C4 8°; C2-C3-C4-C5 157°; C5-C6-C7-C8 161°; C6-C7-C8-N9 -65°; C7-C8-N9-C10 -174°; hydrogen bond N9-H···O1 2.04 Å", "energy_above_the_lowest_kcal_per_mol": 0.00}
{"conformer": "2", "shape": "O1-C2-C3-C4 5°; C2-C3-C4-C5 159°; C5-C6-C7-C8 162°; C6-C7-C8-N9 -64°; C7-C8-N9-C10 -177°; hydrogen bond N9-H···O1 2.04 Å", "energy_above_the_lowest_kcal_per_mol": 0.00}
{"conformer": "3", "shape": "O1-C2-C3-C4 9°; C2-C3-C4-C5 159°; C5-C6-C7-C8 162°; C6-C7-C8-N9 -65°; C7-C8-N9-C10 -179°; hydrogen bond N9-H···O1 2.05 Å", "energy_above_the_lowest_kcal_per_mol": 0.01}
{"conformer": "4", "shape": "O1-C2-C3-C4 5°; C2-C3-C4-C5 157°; C5-C6-C7-C8 142°; C6-C7-C8-N9 76°; C7-C8-N9-C10 67°", "energy_above_the_lowest_kcal_per_mol": 2.66}
{"conformer": "5", "shape": "O1-C2-C3-C4 114°; C2-C3-C4-C5 -89°; C5-C6-C7-C8 64°; C6-C7-C8-N9 76°; C7-C8-N9-C10 -171°", "energy_above_the_lowest_kcal_per_mol": 3.48}

## COC(=O)c1nc(S)cs1

{"conformer": "1", "shape": "C1-O2-C3-O4 0°; O2-C3-C5-N6 -1°; N6-C7-S8-H14 0°", "energy_above_the_lowest_kcal_per_mol": 0.00}
{"conformer": "2", "shape": "C1-O2-C3-O4 0°; O2-C3-C5-N6 0°; N6-C7-S8-H14 180°", "energy_above_the_lowest_kcal_per_mol": 0.61}
{"conformer": "3", "shape": "C1-O2-C3-O4 0°; O2-C3-C5-N6 180°; N6-C7-S8-H14 -1°", "energy_above_the_lowest_kcal_per_mol": 0.74}
{"conformer": "4", "shape": "C1-O2-C3-O4 0°; O2-C3-C5-N6 179°; N6-C7-S8-H14 -180°", "energy_above_the_lowest_kcal_per_mol": 1.52}
{"conformer": "5", "shape": "C1-O2-C3-O4 176°; O2-C3-C5-N6 -5°; N6-C7-S8-H14 -9°", "energy_above_the_lowest_kcal_per_mol": 7.08}

## O=C(/C=C/c1ccc(F)cc1)CC(F)(F)F

{"conformer": "1", "shape": "O1-C2-C3-C4 -1°; C3-C4-C5-C6 -173°; O1-C2-C12-C13 113°; C2-C12-C13-F14 -53°", "energy_above_the_lowest_kcal_per_mol": 0.00}
{"conformer": "2", "shape": "O1-C2-C3-C4 180°; C3-C4-C5-C6 1°; O1-C2-C12-C13 93°; C2-C12-C13-F14 -175°", "energy_above_the_lowest_kcal_per_mol": 0.31}
{"conformer": "3", "shape": "O1-C2-C3-C4 -1°; C3-C4-C5-C6 -178°; O1-C2-C12-C13 1°; C2-C12-C13-F14 -61°", "energy_above_the_lowest_kcal_per_mol": 0.68}
{"conformer": "4", "shape": "O1-C2-C3-C4 -180°; C3-C4-C5-C6 177°; O1-C2-C12-C13 -2°; C2-C12-C13-F14 -60°", "energy_above_the_lowest_kcal_per_mol": 0.74}